Conformers, computed (gas phase, atoms numbered as in the SMILES, hydrogens last, ±0.4 kJ/mol)

N=C(CB(O)O)c1ccc(Cl)cc1:

conformer: shape | ΔE (kJ/mol)
1: N1-C2-C3-B4 18°; C2-C3-B4-O5 -13°; C3-B4-O5-H17 1°; C3-B4-O6-H18 179°; N1-C2-C7-C8 -31°; hydrogen bond O5-H···N1 1.85 Å | 0.00
2: N1-C2-C3-B4 19°; C2-C3-B4-O5 -14°; C3-B4-O5-H17 2°; C3-B4-O6-H18 -2°; N1-C2-C7-C8 146°; hydrogen bond O5-H···N1 1.85 Å | 13.98
3: N1-C2-C3-B4 -101°; C2-C3-B4-O5 -122°; C3-B4-O5-H17 -179°; C3-B4-O6-H18 -179°; N1-C2-C7-C8 176° | 30.51

N=C(CB(O)O)c1ccc(F)cc1:

1: N1-C2-C3-B4 18°; C2-C3-B4-O5 -12°; C3-B4-O5-H17 1°; C3-B4-O6-H18 179°; N1-C2-C7-C8 -31°; hydrogen bond O5-H···N1 1.84 Å | 0.00
2: N1-C2-C3-B4 -94°; C2-C3-B4-O5 -152°; C3-B4-O5-H17 -178°; C3-B4-O6-H18 -4°; N1-C2-C7-C8 170° | 13.82
3: N1-C2-C3-B4 -106°; C2-C3-B4-O5 52°; C3-B4-O5-H17 -180°; C3-B4-O6-H18 -179°; N1-C2-C7-C8 179° | 30.93

N=C(CB(O)O)c1ccccc1:

1: N1-C2-C3-B4 18°; C2-C3-B4-O5 168°; C3-B4-O5-H16 179°; C3-B4-O6-H17 2°; N1-C2-C7-C8 148°; hydrogen bond O6-H···N1 1.84 Å | 0.00
2: N1-C2-C3-B4 19°; C2-C3-B4-O5 169°; C3-B4-O5-H16 -2°; C3-B4-O6-H17 1°; N1-C2-C7-C8 148°; hydrogen bond O6-H···N1 1.85 Å | 13.61
3: N1-C2-C3-B4 -107°; C2-C3-B4-O5 -35°; C3-B4-O5-H16 0°; C3-B4-O6-H17 179°; N1-C2-C7-C8 -164° | 17.78

N=C(CBr)C(F)F:

1: N1-C2-C3-Br4 0°; N1-C2-C5-F6 122° | 0.00
2: N1-C2-C3-Br4 116°; N1-C2-C5-F6 124° | 4.00

N=C(CBr)C(N)=O:

1: N1-C2-C3-Br4 0°; N1-C2-C5-N6 1°; C2-C5-N6-H11 -1° | 0.00
2: N1-C2-C3-Br4 -112°; N1-C2-C5-N6 39°; C2-C5-N6-H11 175° | 22.95

N=C(CC(=O)O)C1CCC1:

1: N1-C2-C3-C4 -13°; C2-C3-C4-O5 -168°; C3-C4-O6-H14 -5°; N1-C2-C7-C8 115°; hydrogen bond O6-H···N1 1.72 Å | 0.00
2: N1-C2-C3-C4 -116°; C2-C3-C4-O5 2°; C3-C4-O6-H14 -179°; N1-C2-C7-C8 -13° | 8.33
3: N1-C2-C3-C4 -27°; C2-C3-C4-O5 58°; C3-C4-O6-H14 179°; N1-C2-C7-C8 1°; hydrogen bond N1-H···O5 2.17 Å | 13.22
4: N1-C2-C3-C4 120°; C2-C3-C4-O5 1°; C3-C4-O6-H14 180°; N1-C2-C7-C8 49° | 13.52
5: N1-C2-C3-C4 -128°; C2-C3-C4-O5 -103°; C3-C4-O6-H14 -178°; N1-C2-C7-C8 94° | 13.94